## Calculated acidities of NCN1CCC(F)CC1 (isolated molecules, 298.15 K, machine-learned potential, ±0.02 eV)

ion formed,atom,deprotonation enthalpy (eV)
[NH-]CN1CCC(F)CC1,N,16.744